Vibrations of NC(=O)[C@@H]1C[C@H](C=O)CO1, C6H9NO3 (calculated, isolated molecules, harmonic)

Frequencies (harmonic, cm-1): 30, 61, 74, 170, 214, 283, 317, 349, 356, 457, 521, 577, 614, 684, 731, 768, 820, 840, 943, 954, 993, 998, 1038, 1071, 1110, 1125, 1136, 1195, 1234, 1247, 1308, 1323, 1348, 1376, 1382, 1418, 1421, 1498, 1526, 1610, 1772, 1783, 2916, 3021, 3050, 3074, 3095, 3103, 3152, 3606, 3745
Zero-point energy: 403.4 kJ/mol
Entropy at 298.15 K (vibrations below 60 cm^-1 counted as 60): 406.4 J/(mol K)
Rotational constants (GHz): 2.033, 1.152, 1.023